Distorted molecules: calculated positions (Å), relaxed positions (Å), forces (kcal/mol/Å, ±0.2) and work on the way back, half of force times distance (kcal/mol); atoms in the order of the SMILES, hydrogens last

O=C(CCc1ccccc1)O/N=C\CCO:

O1: at (2.697, -1.450, -1.142); relaxed (2.697, -1.450, -1.142); force (-0.1, 0.4, 0.5); work (0.0)
C2: at (2.472, -0.712, -0.227); relaxed (2.472, -0.712, -0.227); force (0.4, -0.8, -0.3); work (0.0)
C3: at (2.486, -1.104, 1.229); relaxed (2.486, -1.104, 1.229); force (0.1, -0.1, 0.0); work (0.0)
C4: at (1.362, -2.116, 1.491); relaxed (1.362, -2.116, 1.491); force (0.0, -0.4, 0.1); work (0.0)
C5: at (0.004, -1.567, 1.145); relaxed (0.004, -1.567, 1.145); force (-1.7, -0.2, -2.2); work (0.0)
C6: at (-0.616, -1.904, -0.058); relaxed (-0.616, -1.904, -0.058); force (0.5, -0.5, -0.4); work (0.0)
C7: at (-1.871, -1.393, -0.380); relaxed (-1.871, -1.393, -0.380); force (0.7, -0.4, 0.4); work (0.0)
C8: at (-2.516, -0.523, 0.493); relaxed (-2.516, -0.523, 0.493); force (-0.6, 0.5, -0.3); work (0.0)
C9: at (-1.896, -0.163, 1.687); relaxed (-1.896, -0.163, 1.687); force (-0.2, -0.9, -0.9); work (0.0)
C10: at (-0.649, -0.684, 2.008); relaxed (-0.649, -0.684, 2.008); force (-37.1, -21.2, -73.6); work (0.0)
O11: at (2.080, 0.583, -0.340); relaxed (2.080, 0.583, -0.340); force (-0.3, 0.3, -0.3); work (0.0)
N12: at (2.045, 1.032, -1.699); relaxed (2.045, 1.032, -1.699); force (-0.6, 0.7, -0.1); work (0.0)
C13: at (1.056, 1.825, -1.848); relaxed (1.056, 1.825, -1.848); force (1.0, -1.0, 0.2); work (0.0)
C14: at (0.016, 2.207, -0.844); relaxed (0.016, 2.207, -0.844); force (-0.3, 0.7, -0.3); work (0.0)
C15: at (-1.307, 2.514, -1.523); relaxed (-1.307, 2.514, -1.523); force (-0.4, 0.0, 0.1); work (0.0)
O16: at (-1.767, 1.420, -2.293); relaxed (-1.767, 1.420, -2.293); force (-0.2, -0.5, 0.3); work (0.0)
H17: at (2.363, -0.222, 1.853); relaxed (2.363, -0.222, 1.853); force (0.1, 0.2, 0.1); work (0.0)
H18: at (3.451, -1.562, 1.443); relaxed (3.451, -1.562, 1.443); force (-0.1, 0.2, 0.0); work (0.0)
H19: at (1.556, -3.011, 0.901); relaxed (1.556, -3.011, 0.901); force (-0.1, 0.2, 0.0); work (0.0)
H20: at (1.389, -2.400, 2.543); relaxed (1.389, -2.400, 2.543); force (0.2, -0.1, 0.1); work (0.0)
H21: at (-0.114, -2.576, -0.743); relaxed (-0.114, -2.576, -0.743); force (-0.2, 0.3, 0.2); work (0.0)
H22: at (-2.347, -1.687, -1.306); relaxed (-2.347, -1.687, -1.306); force (-0.1, 0.0, 0.0); work (0.0)
H23: at (-3.497, -0.137, 0.251); relaxed (-3.497, -0.137, 0.251); force (-0.1, 0.2, -0.2); work (0.0)
H24: at (-2.393, 0.509, 2.373); relaxed (-2.393, 0.509, 2.373); force (0.2, 0.0, -0.1); work (0.0)
H25: at (-0.216, -0.435, 2.870); relaxed (-0.179, -0.413, 2.945); force (38.3, 22.4, 76.9); work (3.8)
H26: at (0.998, 2.237, -2.849); relaxed (0.998, 2.237, -2.849); force (-0.1, 0.1, 0.0); work (0.0)
H27: at (-0.109, 1.404, -0.118); relaxed (-0.109, 1.404, -0.118); force (0.0, -0.3, 0.2); work (0.0)
H28: at (0.356, 3.086, -0.289); relaxed (0.356, 3.086, -0.289); force (0.2, -0.1, 0.0); work (0.0)
H29: at (-1.199, 3.344, -2.221); relaxed (-1.199, 3.344, -2.221); force (0.0, -0.1, 0.1); work (0.0)
H30: at (-2.046, 2.806, -0.771); relaxed (-2.046, 2.806, -0.771); force (0.2, 0.0, 0.1); work (0.0)
H31: at (-1.825, 0.657, -1.709); relaxed (-1.825, 0.657, -1.709); force (0.1, 0.6, -0.4); work (0.0)

Sum of the work: 3.8 kcal/mol. Energy above the relaxed shape: 3.5 kcal/mol

N#CCCCCOO:

N1: at (-0.014, 2.448, -1.120); relaxed (0.038, 2.511, -1.103); force (-501.8, 637.0, -153.0); work (5.7)
C2: at (0.589, 1.693, -0.938); relaxed (0.703, 1.580, -0.934); force (534.1, -711.4, 172.4); work (71.0)
C3: at (1.369, 0.303, -0.626); relaxed (1.469, 0.363, -0.674); force (81.8, 88.9, -99.2); work (9.1)
C4: at (1.277, -0.228, 0.723); relaxed (1.197, -0.185, 0.734); force (-101.7, 171.6, 60.2); work (8.1)
C5: at (-0.202, -0.370, 1.134); relaxed (-0.278, -0.312, 1.103); force (-65.2, 53.4, -13.3); work (4.2)
C6: at (-1.110, -1.221, 0.210); relaxed (-1.102, -1.159, 0.152); force (-53.0, 125.6, 38.9); work (2.6)
O7: at (-1.378, -0.593, -1.051); relaxed (-1.320, -0.543, -1.111); force (51.4, -60.5, -6.0); work (0.2)
O8: at (-2.260, 0.397, -0.838); relaxed (-2.297, 0.504, -0.893); force (-14.4, 113.1, -2.7); work (6.4)
H9: at (1.199, -0.374, -1.528); relaxed (1.183, -0.359, -1.438); force (-5.9, 18.6, 35.8); work (1.8)
H10: at (2.589, 0.574, -0.735); relaxed (2.529, 0.582, -0.798); force (-72.8, -8.8, -3.5); work (2.3)
H11: at (1.745, -1.066, 0.689); relaxed (1.681, -1.161, 0.800); force (70.8, -125.0, 14.0); work (4.4)
H12: at (1.745, 0.601, 1.480); relaxed (1.687, 0.463, 1.461); force (-17.7, -54.3, -39.2); work (4.6)
H13: at (-0.930, 0.679, 1.144); relaxed (-0.738, 0.676, 1.171); force (64.2, -54.7, 7.4); work (6.3)
H14: at (-0.250, -0.794, 2.114); relaxed (-0.347, -0.753, 2.099); force (-5.1, -3.5, 17.7); work (0.0)
H15: at (-2.085, -1.386, 0.698); relaxed (-2.068, -1.410, 0.590); force (13.0, -8.2, -3.4); work (0.4)
H16: at (-0.574, -1.986, -0.008); relaxed (-0.584, -2.086, -0.104); force (62.0, -130.6, -38.4); work (8.1)
H17: at (-1.692, 1.258, -1.018); relaxed (-1.755, 1.292, -1.056); force (-39.7, -51.2, 12.2); work (0.1)

Sum of the work: 135.4 kcal/mol. Energy above the relaxed shape: 125.4 kcal/mol

C=CO[C@@H](/C=C/C#N)C(F)(F)F:

C1: at (1.868, 0.765, -1.404); relaxed (1.865, 0.756, -1.389); force (-12.0, 2.9, 12.9); work (0.1)
C2: at (1.462, -0.499, -1.340); relaxed (1.474, -0.514, -1.335); force (5.9, 2.8, -1.9); work (0.0)
O3: at (0.640, -1.086, -0.427); relaxed (0.654, -1.095, -0.409); force (-3.5, 6.3, 12.5); work (0.1)
C4: at (0.314, -0.304, 0.710); relaxed (0.313, -0.326, 0.713); force (-13.8, -21.0, 4.9); work (0.2)
C5: at (-0.904, 0.573, 0.500); relaxed (-0.875, 0.565, 0.498); force (22.8, -4.6, 1.3); work (0.3)
C6: at (-1.575, 0.569, -0.659); relaxed (-1.576, 0.563, -0.637); force (12.0, -9.8, 22.8); work (0.3)
C7: at (-2.684, 1.410, -0.789); relaxed (-2.701, 1.423, -0.823); force (-91.9, 68.9, -31.8); work (1.8)
N8: at (-3.621, 2.123, -1.010); relaxed (-3.613, 2.117, -0.991); force (69.3, -52.7, 19.7); work (0.6)
C9: at (0.030, -1.317, 1.863); relaxed (0.037, -1.326, 1.833); force (23.7, -14.4, -14.6); work (0.4)
F10: at (1.153, -2.054, 2.162); relaxed (1.117, -2.052, 2.099); force (-31.6, 18.2, -11.0); work (0.9)
F11: at (-0.298, -0.662, 2.981); relaxed (-0.300, -0.667, 2.947); force (-5.6, -7.2, -9.4); work (0.2)
F12: at (-0.946, -2.170, 1.497); relaxed (-0.954, -2.154, 1.528); force (15.5, 14.6, 15.9); work (0.3)
H13: at (1.517, 1.519, -0.713); relaxed (1.545, 1.514, -0.691); force (2.4, 0.5, -1.6); work (0.0)
H14: at (2.530, 1.063, -2.185); relaxed (2.527, 1.051, -2.187); force (5.5, 1.1, -6.5); work (0.0)
H15: at (1.794, -1.218, -2.058); relaxed (1.778, -1.251, -2.061); force (0.4, -8.5, -5.1); work (0.1)
H16: at (1.175, 0.270, 1.029); relaxed (1.169, 0.267, 1.049); force (4.2, 6.0, 1.9); work (0.0)
H17: at (-1.124, 1.239, 1.336); relaxed (-1.151, 1.216, 1.317); force (-5.6, -3.5, -9.2); work (0.2)
H18: at (-1.334, -0.103, -1.467); relaxed (-1.309, -0.086, -1.459); force (2.4, 0.5, -0.6); work (0.0)

Sum of the work: 5.6 kcal/mol. Energy above the relaxed shape: 5.7 kcal/mol

N=C(S)CCN:

N1: at (1.373, 0.036, 2.252); relaxed (1.373, 0.036, 2.252); force (0.1, 0.0, -0.7); work (0.0)
C2: at (0.496, 0.290, 1.365); relaxed (0.496, 0.290, 1.365); force (0.1, 0.5, 0.5); work (0.0)
S3: at (-1.163, 0.763, 1.775); relaxed (-1.163, 0.763, 1.775); force (0.2, -0.1, -2.0); work (0.0)
C4: at (0.883, 0.218, -0.088); relaxed (0.883, 0.218, -0.088); force (-9.9, 4.9, -2.5); work (0.0)
C5: at (0.008, -0.689, -0.954); relaxed (0.008, -0.689, -0.954); force (-27.3, -11.4, -9.0); work (0.0)
N6: at (-1.289, -0.075, -1.433); relaxed (-1.214, 0.003, -1.379); force (163.8, 155.1, 82.9); work (14.4)
H7: at (0.989, 0.124, 3.192); relaxed (0.989, 0.124, 3.192); force (0.1, -0.1, 0.3); work (0.0)
H8: at (-1.636, 0.689, 0.514); relaxed (-1.636, 0.689, 0.514); force (-0.7, -0.4, 0.1); work (0.0)
H9: at (1.913, -0.134, -0.104); relaxed (1.913, -0.134, -0.104); force (-1.0, -1.0, -1.4); work (0.0)
H10: at (0.868, 1.229, -0.507); relaxed (0.868, 1.229, -0.507); force (0.8, 0.6, 0.5); work (0.0)
H11: at (0.605, -1.039, -1.799); relaxed (0.605, -1.039, -1.799); force (0.2, 0.9, 0.6); work (0.0)
H12: at (-0.286, -1.568, -0.380); relaxed (-0.286, -1.568, -0.380); force (3.6, -1.6, 1.0); work (0.0)
H13: at (-0.988, 0.722, -2.053); relaxed (-0.988, 0.722, -2.053); force (-23.5, -30.5, 15.8); work (0.0)
H14: at (-1.847, -0.641, -1.835); relaxed (-1.847, -0.641, -1.835); force (-106.4, -116.8, -86.3); work (0.0)

Sum of the work: 14.4 kcal/mol. Energy above the relaxed shape: 13.0 kcal/mol

ClC[C@@H]1N[C@@H]1c1ccccc1:

Cl1: at (2.941, -1.279, 0.183); relaxed (2.941, -1.279, 0.183); force (0.2, -0.1, 0.1); work (0.0)
C2: at (2.040, -0.241, 1.327); relaxed (2.040, -0.241, 1.327); force (-0.6, -0.3, 0.0); work (0.0)
C3: at (1.835, 1.110, 0.723); relaxed (1.835, 1.110, 0.723); force (-0.3, 0.4, 0.1); work (0.0)
N4: at (0.725, 1.881, 1.296); relaxed (0.725, 1.881, 1.296); force (0.9, 0.9, 0.6); work (0.0)
C5: at (0.626, 1.406, -0.090); relaxed (0.626, 1.406, -0.090); force (-1.0, 1.8, 5.0); work (0.0)
C6: at (-0.399, 0.368, -0.387); relaxed (-0.399, 0.368, -0.387); force (25.7, -5.7, -49.4); work (0.0)
C7: at (-0.266, -0.265, -1.701); relaxed (-0.358, -0.295, -1.615); force (-185.5, -62.3, 170.4); work (16.8)
C8: at (-1.290, -1.279, -1.914); relaxed (-1.290, -1.279, -1.914); force (46.0, 30.3, -17.2); work (0.0)
C9: at (-2.274, -1.613, -0.988); relaxed (-2.274, -1.613, -0.988); force (7.8, 7.6, 1.4); work (0.0)
C10: at (-2.319, -0.955, 0.236); relaxed (-2.319, -0.955, 0.236); force (-0.9, -0.5, 0.3); work (0.0)
C11: at (-1.385, 0.032, 0.536); relaxed (-1.385, 0.032, 0.536); force (1.9, -4.0, -10.1); work (0.0)
H12: at (1.089, -0.724, 1.527); relaxed (1.089, -0.724, 1.527); force (0.3, 0.0, -0.1); work (0.0)
H13: at (2.626, -0.189, 2.239); relaxed (2.626, -0.189, 2.239); force (0.2, 0.1, 0.2); work (0.0)
H14: at (2.742, 1.640, 0.460); relaxed (2.742, 1.640, 0.460); force (-0.1, 0.0, 0.0); work (0.0)
H15: at (0.956, 2.866, 1.315); relaxed (0.956, 2.866, 1.315); force (0.3, 0.3, 0.4); work (0.0)
H16: at (0.769, 2.142, -0.872); relaxed (0.769, 2.142, -0.872); force (-0.1, 0.0, 0.3); work (0.0)
H17: at (0.414, -0.044, -2.331); relaxed (0.414, -0.044, -2.331); force (106.9, 34.5, -99.3); work (0.0)
H18: at (-1.246, -1.789, -2.866); relaxed (-1.246, -1.789, -2.866); force (-4.2, -3.9, -0.5); work (0.0)
H19: at (-2.999, -2.380, -1.219); relaxed (-2.999, -2.380, -1.219); force (0.9, 0.1, -1.2); work (0.0)
H20: at (-3.083, -1.208, 0.958); relaxed (-3.083, -1.208, 0.958); force (0.2, 0.1, -0.2); work (0.0)
H21: at (-1.410, 0.551, 1.484); relaxed (-1.410, 0.551, 1.484); force (1.4, 0.7, -0.6); work (0.0)

Sum of the work: 16.8 kcal/mol. Energy above the relaxed shape: 15.8 kcal/mol